# Enthalpies of homolysis, calculated (isolated molecules, 298.15 K, from a machine-learned potential, ±3 kJ/mol)

## CC(C)(C)c1cccc2ccc(C=O)cc12

bond: radicals formed | enthalpy of homolysis (kJ/mol)
C-H: CC(C)(C)c1cccc2c[c]c(C=O)cc12 + [H] | 477
C-H: CC(C)(C)c1cc[c]c2ccc(C=O)cc12 + [H] | 475
C-H: CC(C)(C)c1cccc2[c]cc(C=O)cc12 + [H] | 472
C-H: CC(C)(C)c1c[c]cc2ccc(C=O)cc12 + [H] | 471
C-H: CC(C)(C)c1[c]ccc2ccc(C=O)cc12 + [H] | 461
C-H: CC(C)(C)c1cccc2ccc(C=O)[c]c12 + [H] | 455
C-C: CC(C)(C)c1cccc2cc[c]cc12 + [CH]=O | 418
C-H: [CH2]C(C)(C)c1cccc2ccc(C=O)cc12 + [H] | 416
C-C: C[C](C)C + O=Cc1ccc2ccc[c]c2c1 | 393
C-H: CC(C)(C)c1cccc2ccc([C]=O)cc12 + [H] | 380
C-C: [CH3] + C[C](C)c1cccc2ccc(C=O)cc12 | 309

## CC(C)(C)c1cccc2ccc(CO)cc12

C-H: CC(C)(C)c1cc[c]c2ccc(CO)cc12 + [H] | 474
C-H: CC(C)(C)c1cccc2c[c]c(CO)cc12 + [H] | 473
C-H: CC(C)(C)c1cccc2[c]cc(CO)cc12 + [H] | 471
C-H: CC(C)(C)c1c[c]cc2ccc(CO)cc12 + [H] | 471
C-H: CC(C)(C)c1[c]ccc2ccc(CO)cc12 + [H] | 460
C-H: CC(C)(C)c1cccc2ccc(CO)[c]c12 + [H] | 452
O-H: CC(C)(C)c1cccc2ccc(C[O])cc12 + [H] | 438
C-C: CC(C)(C)c1cccc2cc[c]cc12 + [CH2]O | 416
C-H: [CH2]C(C)(C)c1cccc2ccc(CO)cc12 + [H] | 416
C-C: C[C](C)C + OCc1ccc2ccc[c]c2c1 | 391
C-H: CC(C)(C)c1cccc2ccc([CH]O)cc12 + [H] | 344
C-O: [CH2]c1ccc2cccc(C(C)(C)C)c2c1 + [OH] | 338
C-C: [CH3] + C[C](C)c1cccc2ccc(CO)cc12 | 311

## CC(C)(C)c1cccc2ccc(Cl)cc12

C-H: CC(C)(C)c1cccc2c[c]c(Cl)cc12 + [H] | 480
C-H: CC(C)(C)c1cc[c]c2ccc(Cl)cc12 + [H] | 474
C-H: CC(C)(C)c1cccc2[c]cc(Cl)cc12 + [H] | 473
C-H: CC(C)(C)c1c[c]cc2ccc(Cl)cc12 + [H] | 471
C-H: CC(C)(C)c1[c]ccc2ccc(Cl)cc12 + [H] | 460
C-H: CC(C)(C)c1cccc2ccc(Cl)[c]c12 + [H] | 459
C-H: [CH2]C(C)(C)c1cccc2ccc(Cl)cc12 + [H] | 416
C-Cl: CC(C)(C)c1cccc2cc[c]cc12 + [Cl] | 406
C-C: C[C](C)C + Clc1ccc2ccc[c]c2c1 | 393
C-C: [CH3] + C[C](C)c1cccc2ccc(Cl)cc12 | 310